Bonds broken and formed (computed, gas phase, 298.15 K, bond dissociation enthalpies in kJ/mol, ±2 kJ/mol)

COC(=S)CC(C)C + chlorine (ClCl) -> COC(=S)C(Cl)C(C)C + hydrogen chloride (Cl); broken C-H in COC(=S)CC(C)C 369, Cl-Cl in chlorine (ClCl) 242; formed C-Cl in COC(=S)C(Cl)C(C)C 295, H-Cl in hydrogen chloride (Cl) 431; ΔH 611 - 726 = -115 kJ/mol

COC(=S)CC1CC1 + hydrogen bromide (Br) -> COC(=S)CBr + cyclopropane (C1CC1); broken C-C in COC(=S)CC1CC1 369, Br-H in hydrogen bromide (Br) 365; formed C-Br in COC(=S)CBr 240, C-H in cyclopropane (C1CC1) 455; ΔH 734 - 695 = 39 kJ/mol

COC(=S)CCC(=O)O + water (O) -> hydrogen peroxide (OO) + COC(=S)CCC=O; broken O-C in COC(=S)CCC(=O)O 455, O-H in water (O) 496; formed O-O in hydrogen peroxide (OO) 210, C-H in COC(=S)CCC=O 372; ΔH 951 - 582 = 369 kJ/mol

COC(=S)CCO + water (O) -> ethylene glycol (OCCO) + COC=S; broken C-C in COC(=S)CCO 386, O-H in water (O) 496; formed C-O in ethylene glycol (OCCO) 400, C-H in COC=S 403; ΔH 882 - 803 = 79 kJ/mol